Enthalpies of isomers of C10H18N2O5S2, calculated (gas phase, 298.15 K, ±3 kJ/mol)

| isomer | ΔH relative to the lowest isomer listed (kJ/mol) |
| --- | --- |
| CC(=O)NC(=O)[C@]1(O)CCCCC[C@H](S(N)(=O)=O)S1 | 0.0 |
| C=C[C@]1(S(N)(=O)=O)CC[C@H](C(=O)OCNO)CSC1 | 259.8 |
| CN[C@H](O)S(=O)(=O)[C@H]1CO[C@@H]2CN(C(C)=O)CS[C@@H]21 | 140.2 |